Acidities of N#CCNC(=O)OCS, computed (isolated molecules, 298.15 K, ±0.5 kcal/mol)

| ion formed | atom | deprotonation enthalpy (kcal/mol) |
| --- | --- | --- |
| N#CCNC(=O)OC[S-] | S | 332.5 |
| N#CC[N-]C(=O)OCS | N | 339.1 |
| N#C[CH-]NC(=O)OCS | C | 359.7 |